Computed forces (±0.009 eV/Å), one bond to hydrogen stretched or pressed. Atoms in the order of the SMILES, hydrogens last

| molecule | bond | relaxed length (Å) | length (Å) | force on H, away from its neighbour (eV/Å) | energy above the relaxed shape (eV) |
| --- | --- | --- | --- | --- | --- |
| C#CCC/C(O)=C\P(C)C | C10–H21 | 1.09 | 1.31 | -3.84 | 0.52 |